Binding of pairs of molecules, calculated (gas phase, best geometry found, against the relaxed molecules far apart, ±0.4 kJ/mol)

{"pair": "C=CC/C=C/N with CSC", "energy_gained_on_contact_kj_per_mol": 19.4, "closest_contact": "H···H 2.23 Å"}
{"pair": "F/C=C/CS with CC#N", "energy_gained_on_contact_kj_per_mol": 19.6, "closest_contact": "H···N 2.62 Å"}
{"pair": "Clc1cncs1 with N#Cc1ccccc1", "energy_gained_on_contact_kj_per_mol": 24.7, "closest_contact": "H···N 3.23 Å"}
{"pair": "C/C(O)=C/F with Nc1ccccc1", "energy_gained_on_contact_kj_per_mol": 33.9, "closest_contact": "H···N 1.88 Å"}